# Geometry, calculated (isolated molecules, Å, at the energy minimum)

## C=C/C=C(\C(=O)c1ccncc1)N(C)C, C12H14N2O

Rotational constants (GHz): 0.890, 0.408, 0.348

29
C12H14N2O
C -0.418 0.706 1.465
C -2.025 -1.665 -1.473
N 1.231 0.215 -1.006
C -0.114 -0.151 -0.945
H -2.677 -1.149 -0.782
H 2.022 -1.607 -1.646
O -1.991 1.122 -0.239
H 3.093 -0.208 -1.798
C 0.551 -0.153 1.973
C -0.968 1.660 2.317
N 0.413 0.901 4.130
H 0.899 2.187 -0.357
H -0.053 -1.725 -2.333
H -1.733 2.330 1.954
H -0.919 2.456 4.312
C -0.517 1.720 3.628
H -1.875 -3.240 -2.876
C 2.066 -0.551 -1.905
C -2.497 -2.711 -2.165
C 0.922 -0.018 3.307
H -3.513 -3.053 -2.039
H 1.769 -0.436 -2.956
H 1.006 -0.908 1.350
C -0.930 0.612 0.059
C 1.485 1.647 -1.097
H 1.666 -0.678 3.734
H 1.239 2.043 -2.089
C -0.668 -1.179 -1.629
H 2.538 1.833 -0.894

## O=CC[C@@H](CCC(=O)O)c1ccncc1, C11H13NO3

Rotational constants (GHz): 0.699, 0.465, 0.354

28
C11H13NO3
O 0.188 0.158 -3.311
H 2.185 3.171 1.572
H 1.758 -1.409 -0.117
H 2.078 -0.452 -1.556
C 0.721 0.483 -0.182
H -3.645 0.689 1.479
N -2.446 -0.564 2.580
H -0.599 -1.830 -0.995
C -0.380 0.128 0.790
C -0.164 -0.753 1.849
C 1.293 -0.764 -0.865
C 0.252 -1.570 -1.625
H 2.220 0.716 1.384
C -1.660 0.655 0.661
C 1.439 2.638 0.956
H 0.672 -2.516 -1.973
H 2.693 1.380 -0.160
C -2.646 0.283 1.568
H 0.296 1.132 -0.949
C -1.213 -1.063 2.704
C 1.837 1.257 0.513
H -1.882 1.361 -0.127
C -0.264 -0.855 -2.843
O 0.398 3.172 0.663
O -1.313 -1.501 -3.389
H -1.059 -1.748 3.528
H 0.806 -1.204 2.015
H -1.567 -0.993 -4.170